# Calculated proton affinities (gas phase, 298.15 K, machine-learned potential, ±2 kJ/mol)

## C#CC(CO)NC(=O)c1ccccc1

| ion formed | atom | proton affinity (kJ/mol) |
| --- | --- | --- |
| C#CC(CO)NC(=[OH+])c1ccccc1 | O | 931.1 |

## FC(F)(F)COCOCCCl

| ion formed | atom | proton affinity (kJ/mol) |
| --- | --- | --- |
| FC(F)(F)COC[OH+]CCCl | O | 803.8 |
| FC(F)(F)C[OH+]COCCCl | O | 796.3 |

## CC(=O)OC1CCN(C(F)(F)F)CC1

| ion formed | atom | proton affinity (kJ/mol) |
| --- | --- | --- |
| CC(=O)OC1CC[NH+](C(F)(F)F)CC1 | N | 858.0 |
| CC(=[OH+])OC1CCN(C(F)(F)F)CC1 | O | 824.1 |

## NC(=O)c1cc(C(=O)O)cc(S)n1

| ion formed | atom | proton affinity (kJ/mol) |
| --- | --- | --- |
| NC(=O)c1cc(C(=O)O)cc(S)[nH+]1 | N | 905.4 |
| NC(=[OH+])c1cc(C(=O)O)cc(S)n1 | O | 888.3 |
| NC(=O)c1cc(C(O)=[OH+])cc(S)n1 | O | 791.4 |
| NC(=O)c1cc(C(=O)O)cc([SH2+])n1 | S | 753.2 |

## C#CCC(=NO)c1cccs1

| ion formed | atom | proton affinity (kJ/mol) |
| --- | --- | --- |
| C#CCC(=[NH+]O)c1cccs1 | N | 891.0 |
| C#CCC(=N[OH2+])c1cccs1 | O | 788.5 |

## CC1CC(=O)N(F)C1

| ion formed | atom | proton affinity (kJ/mol) |
| --- | --- | --- |
| CC1CC(=[OH+])N(F)C1 | O | 860.6 |

## O=C(O)C(Nc1cccs1)B(O)O

| ion formed | atom | proton affinity (kJ/mol) |
| --- | --- | --- |
| O=C(O)C([NH2+]c1cccs1)B(O)O | N | 924.2 |
| OB(O)C(Nc1cccs1)C(O)=[OH+] | O | 863.7 |

## C=CC(NC(C)=O)OC(=O)COC(F)(F)F

| ion formed | atom | proton affinity (kJ/mol) |
| --- | --- | --- |
| C=CC(NC(C)=[OH+])OC(=O)COC(F)(F)F | O | 897.9 |